Calculated bond dissociation enthalpy by substituent (gas phase, 298.15 K, ±2 kJ/mol)

substituent: molecule, product, bond dissociation enthalpy (kJ/mol)
isopropyl: CC(C)C(CO)CP(C)C, CC(C)C([CH]P(C)C)CO + [H], 392.9
methylsulfonyl: CP(C)CC(CO)S(C)(=O)=O, CP(C)[CH]C(CO)S(C)(=O)=O + [H], 392.9
cyclopropyl: CP(C)CC(CO)C1CC1, CP(C)[CH]C(CO)C1CC1 + [H], 393.4
H: CP(C)CCCO, CP(C)[CH]CCO + [H], 394.9
allyl: C=CCC(CO)CP(C)C, C=CCC([CH]P(C)C)CO + [H], 395.6
cyclobutyl: CP(C)CC(CO)C1CCC1, CP(C)[CH]C(CO)C1CCC1 + [H], 397.0
aminomethyl: CP(C)CC(CN)CO, CP(C)[CH]C(CN)CO + [H], 397.5